Calculated conformers (isolated molecules, atoms numbered as in the SMILES, hydrogens last, ±0.1 kcal/mol)

CC(=O)N[C@@H]1C[C@H](C(C)=O)CO1:

conformer: shape | energy above the lowest (kcal/mol)
1: C1-C2-N4-C5 -171°; C2-N4-C5-C6 -149°; C6-C7-C8-C9 165°; hydrogen bond N4-H···O10 2.17 Å | 0.00
2: C1-C2-N4-C5 -179°; C2-N4-C5-C6 -78°; C6-C7-C8-C9 78° | 1.06
3: C1-C2-N4-C5 171°; C2-N4-C5-C6 59°; C6-C7-C8-C9 -40° | 2.39
4: C1-C2-N4-C5 -171°; C2-N4-C5-C6 -69°; C6-C7-C8-C9 61° | 2.99
5: C1-C2-N4-C5 -172°; C2-N4-C5-C6 -76°; C6-C7-C8-C9 59° | 3.32

CC(=O)N[C@@H]1C[C@H](C(C)C)CO1:

1: C1-C2-N4-C5 171°; C2-N4-C5-C6 58°; C6-C7-C8-C9 62° | 0.00
2: C1-C2-N4-C5 -170°; C2-N4-C5-C6 -141°; C6-C7-C8-C9 -177° | 0.41
3: C1-C2-N4-C5 -172°; C2-N4-C5-C6 -77°; C6-C7-C8-C9 -176° | 0.48
4: C1-C2-N4-C5 16°; C2-N4-C5-C6 -174°; C6-C7-C8-C9 -176° | 0.54
5: C1-C2-N4-C5 -171°; C2-N4-C5-C6 -78°; C6-C7-C8-C9 172° | 1.14

CC(=O)N[C@@H]1C[C@H](C(F)(F)F)CO1:

1: C1-C2-N4-C5 -171°; C2-N4-C5-C6 -72°; C6-C7-C8-F9 66° | 0.00
2: C1-C2-N4-C5 15°; C2-N4-C5-C6 -175°; C6-C7-C8-F9 -55° | 0.00
3: C1-C2-N4-C5 179°; C2-N4-C5-C6 -77°; C6-C7-C8-F9 -178° | 0.14
4: C1-C2-N4-C5 171°; C2-N4-C5-C6 61°; C6-C7-C8-F9 -177° | 0.31
5: C1-C2-N4-C5 15°; C2-N4-C5-C6 -167°; C6-C7-C8-F9 60° | 0.83

CC(=O)N[C@@H]1C[C@H](C(N)=O)CO1:

1: C1-C2-N4-C5 173°; C2-N4-C5-C6 53°; C6-C7-C8-N9 -57°; C7-C8-N9-H21 1°; hydrogen bond N9-H···O3 1.95 Å | 0.00
2: C1-C2-N4-C5 -177°; C2-N4-C5-C6 -143°; C6-C7-C8-N9 164°; C7-C8-N9-H21 1°; hydrogen bond N4-H···O10 2.09 Å | 0.56
3: C1-C2-N4-C5 13°; C2-N4-C5-C6 -175°; C6-C7-C8-N9 146°; C7-C8-N9-H21 177°; hydrogen bond N4-H···O10 2.11 Å | 1.28
4: C1-C2-N4-C5 179°; C2-N4-C5-C6 -84°; C6-C7-C8-N9 88°; C7-C8-N9-H21 -3°; hydrogen bond N4-H···O10 2.19 Å | 1.56
5: C1-C2-N4-C5 177°; C2-N4-C5-C6 -80°; C6-C7-C8-N9 84°; C7-C8-N9-H21 -4°; hydrogen bond N4-H···O10 2.23 Å | 1.58

CC(=O)N[C@@H]1C[C@@H](C2CC2)CO1:

1: C1-C2-N4-C5 -168°; C2-N4-C5-C6 -82°; C6-C7-C8-C9 -158° | 0.00
2: C1-C2-N4-C5 171°; C2-N4-C5-C6 60°; C6-C7-C8-C9 -87° | 0.78
3: C1-C2-N4-C5 -175°; C2-N4-C5-C6 -78°; C6-C7-C8-C9 -30° | 1.04
4: C1-C2-N4-C5 15°; C2-N4-C5-C6 -174°; C6-C7-C8-C9 -86° | 1.16
5: C1-C2-N4-C5 -170°; C2-N4-C5-C6 -80°; C6-C7-C8-C9 73° | 1.37

CC(=O)N[C@@H]1C[C@@H](C=O)CO1:

1: C1-C2-N4-C5 171°; C2-N4-C5-C6 60°; C6-C7-C8-O9 0° | 0.00
2: C1-C2-N4-C5 173°; C2-N4-C5-C6 40°; C6-C7-C8-O9 130° | 1.09
3: C1-C2-N4-C5 -169°; C2-N4-C5-C6 -79°; C6-C7-C8-O9 -125° | 1.22
4: C1-C2-N4-C5 174°; C2-N4-C5-C6 42°; C6-C7-C8-O9 -121° | 1.40
5: C1-C2-N4-C5 167°; C2-N4-C5-C6 52°; C6-C7-C8-O9 118° | 1.82